**Calculated conformers (isolated molecules, atoms numbered as in the SMILES, hydrogens last, machine-learned potential, ±0.4 kJ/mol)**

COC(=O)[C@H]1CCCC[C@H]1Cl

conformer,shape,relative energy (kJ/mol)
1,C1-O2-C3-O4 -2°; O2-C3-C5-C6 -180°; C3 on C5 equatorial; Cl11 on C10 axial,0.0
2,C1-O2-C3-O4 -2°; O2-C3-C5-C6 110°; C3 on C5 axial; Cl11 on C10 equatorial,5.4
3,C1-O2-C3-O4 3°; O2-C3-C5-C6 -83°; C3 on C5 axial; Cl11 on C10 equatorial,11.6

COC(=O)[C@H]1CCCC[C@@H]1Cl

conformer,shape,relative energy (kJ/mol)
1,C1-O2-C3-O4 -1°; O2-C3-C5-C6 108°; C3 on C5 equatorial; Cl11 on C10 equatorial,0.0
2,C1-O2-C3-O4 2°; O2-C3-C5-C6 -77°; C3 on C5 equatorial; Cl11 on C10 equatorial,2.6
3,C1-O2-C3-O4 0°; O2-C3-C5-C6 -168°; C3 on C5 axial; Cl11 on C10 axial,5.9

CN(/C=C/C#N)CCF

conformer,shape,relative energy (kJ/mol)
1,C1-N2-C3-C4 -4°; C1-N2-C7-C8 -76°; N2-C7-C8-F9 65°,0.0
2,C1-N2-C3-C4 6°; C1-N2-C7-C8 70°; N2-C7-C8-F9 63°,2.3
3,C1-N2-C3-C4 172°; C1-N2-C7-C8 106°; N2-C7-C8-F9 178°,8.2
4,C1-N2-C3-C4 166°; C1-N2-C7-C8 -78°; N2-C7-C8-F9 -67°,9.4

C[C@H]1C[C@H](Sc2nc(O)nc3c2[C@@H](NO)CO3)CN[C@]1(C)C=O

conformer,shape,relative energy (kJ/mol)
1,C3-C4-S5-C6 -60°; C4-S5-C6-N7 -3°; N7-C8-O9-H31 7°; C12-C13-N14-O15 168°; C13-N14-O15-H34 124°; C1 on C2 axial; S5 on C4 equatorial; C21 on C20 equatorial; C22 on C20 axial; hydrogen bond O9-H···O23 1.95 Å,0.0
2,C3-C4-S5-C6 81°; C4-S5-C6-N7 2°; N7-C8-O9-H31 0°; C12-C13-N14-O15 168°; C13-N14-O15-H34 124°; C1 on C2 axial; S5 on C4 equatorial; C21 on C20 equatorial; C22 on C20 axial,7.4
3,C3-C4-S5-C6 -59°; C4-S5-C6-N7 -15°; N7-C8-O9-H31 -2°; C12-C13-N14-O15 168°; C13-N14-O15-H34 124°; C1 on C2 axial; S5 on C4 equatorial; C21 on C20 equatorial; C22 on C20 axial; hydrogen bond O9-H···O23 1.94 Å,7.6
4,C3-C4-S5-C6 -62°; C4-S5-C6-N7 -8°; N7-C8-O9-H31 180°; C12-C13-N14-O15 -171°; C13-N14-O15-H34 -131°; C1 on C2 axial; S5 on C4 equatorial; C21 on C20 equatorial; C22 on C20 axial,10.6
5,C3-C4-S5-C6 167°; C4-S5-C6-N7 -12°; N7-C8-O9-H31 -1°; C12-C13-N14-O15 -78°; C13-N14-O15-H34 117°; C1 on C2 axial; S5 on C4 equatorial; C21 on C20 equatorial; C22 on C20 axial,12.6

C[C@H]1C[C@H](Sc2nc(O)nc3c2[C@@H](NO)CO3)CN[C@@]1(C)C=O

conformer,shape,relative energy (kJ/mol)
1,C3-C4-S5-C6 158°; C4-S5-C6-N7 5°; N7-C8-O9-H31 -180°; C12-C13-N14-O15 47°; C13-N14-O15-H34 130°; C1 on C2 equatorial; S5 on C4 axial; C21 on C20 equatorial; C22 on C20 axial,0.0
2,C3-C4-S5-C6 -65°; C4-S5-C6-N7 3°; N7-C8-O9-H31 180°; C12-C13-N14-O15 -171°; C13-N14-O15-H34 -132°; C1 on C2 axial; S5 on C4 equatorial; C21 on C20 axial; C22 on C20 equatorial,10.0
3,C3-C4-S5-C6 167°; C4-S5-C6-N7 -13°; N7-C8-O9-H31 -1°; C12-C13-N14-O15 -77°; C13-N14-O15-H34 117°; C1 on C2 equatorial; S5 on C4 axial; C21 on C20 equatorial; C22 on C20 axial,10.8
4,C3-C4-S5-C6 -71°; C4-S5-C6-N7 -26°; N7-C8-O9-H31 -179°; C12-C13-N14-O15 46°; C13-N14-O15-H34 130°; C1 on C2 equatorial; S5 on C4 axial; C21 on C20 equatorial; C22 on C20 axial; hydrogen bond N19-H···N7 2.07 Å,15.0
5,C3-C4-S5-C6 -62°; C4-S5-C6-N7 4°; N7-C8-O9-H31 -180°; C12-C13-N14-O15 47°; C13-N14-O15-H34 130°; hydrogen bond N19-H···O23 2.13 Å,15.3

CC(C)C[P@H]C(=O)O

conformer,shape,relative energy (kJ/mol)
1,C1-C2-C4-P5 173°; C2-C4-P5-C6 81°; C4-P5-C6-O7 39°; P5-C6-O8-H19 -174°,0.0
2,C1-C2-C4-P5 173°; C2-C4-P5-C6 -173°; C4-P5-C6-O7 34°; P5-C6-O8-H19 -175°,0.6
3,C1-C2-C4-P5 -170°; C2-C4-P5-C6 176°; C4-P5-C6-O7 34°; P5-C6-O8-H19 -175°,2.3
4,C1-C2-C4-P5 -59°; C2-C4-P5-C6 80°; C4-P5-C6-O7 38°; P5-C6-O8-H19 -174°,2.4
5,C1-C2-C4-P5 -167°; C2-C4-P5-C6 53°; C4-P5-C6-O7 -137°; P5-C6-O8-H19 175°,2.6